Electron affinities of radicals (computed, gas phase, 298.15 K, machine-learned potential, ±0.5 kcal/mol):

radical: anion | electron affinity (kcal/mol)
COP(OC)O[CH]C#N: COP(OC)O[CH-]C#N | 40.9
COP(OC)O[CH]C(C)=O: COP(OC)O[CH-]C(C)=O | 41.9
[CH2]C(=O)COP(OC)OC: [CH2-]C(=O)COP(OC)OC | 48.5
COP(OC)O[CH]C=O: COP(OC)O[CH-]C=O | 42.5
COP(OC)OC[CH]C(=O)O: COP(OC)OC[CH-]C(=O)O | 53.8
COP(OC)OCCC([O])=O: COP(OC)OCCC(=O)[O-] | 83.8
COP(OC)OCCC[O]: COP(OC)OCCC[O-] | 50.5
COP(OC)OCC[NH]: COP(OC)OCC[NH-] | 24.3